Conformers (computed, isolated molecules, atoms numbered as in the SMILES, hydrogens last, ±0.1 kcal/mol)

**COC(COC(F)(F)F)(OC)Oc1ccccc1**

conformer,shape,ΔE (kcal/mol)
1,C1-O2-C3-C4 -90°; O2-C3-C4-O5 66°; C3-C4-O5-C6 174°; C4-O5-C6-F7 180°; O2-C3-O10-C11 -57°,0.00
2,C1-O2-C3-C4 55°; O2-C3-C4-O5 49°; C3-C4-O5-C6 175°; C4-O5-C6-F7 -180°; O2-C3-O10-C11 52°,0.88
3,C1-O2-C3-C4 63°; O2-C3-C4-O5 175°; C3-C4-O5-C6 -180°; C4-O5-C6-F7 -179°; O2-C3-O10-C11 -65°,1.24
4,C1-O2-C3-C4 96°; O2-C3-C4-O5 -71°; C3-C4-O5-C6 -177°; C4-O5-C6-F7 62°; O2-C3-O10-C11 180°,1.40
5,C1-O2-C3-C4 148°; O2-C3-C4-O5 -82°; C3-C4-O5-C6 80°; C4-O5-C6-F7 -83°; O2-C3-O10-C11 174°,1.85

**CC(C)[C@H]1CC[C@@H](c2ccncc2)CC1**

conformer,shape,ΔE (kcal/mol)
1,C1-C2-C4-C5 58°; C6-C7-C8-C9 -118°; C2 on C4 axial; C8 on C7 equatorial,0.00
2,C1-C2-C4-C5 158°; C6-C7-C8-C9 61°; C2 on C4 axial; C8 on C7 equatorial,3.36
3,C1-C2-C4-C5 -175°; C6-C7-C8-C9 66°,4.39
4,C1-C2-C4-C5 -56°; C6-C7-C8-C9 -109°,4.64
5,C1-C2-C4-C5 165°; C6-C7-C8-C9 56°,5.32

**CO[C@@H]1CC[C@@H](NCc2c[nH]cn2)C1**

conformer,shape,ΔE (kcal/mol)
1,C1-O2-C3-C4 -71°; C5-C6-N7-C8 -176°; C6-N7-C8-C9 58°; N7-C8-C9-C10 -117°,0.00
2,C1-O2-C3-C4 -170°; C5-C6-N7-C8 -68°; C6-N7-C8-C9 -59°; N7-C8-C9-C10 121°,0.22
3,C1-O2-C3-C4 -75°; C5-C6-N7-C8 -69°; C6-N7-C8-C9 -58°; N7-C8-C9-C10 118°,0.33
4,C1-O2-C3-C4 -166°; C5-C6-N7-C8 -71°; C6-N7-C8-C9 -165°; N7-C8-C9-C10 -123°,0.71
5,C1-O2-C3-C4 -171°; C5-C6-N7-C8 -63°; C6-N7-C8-C9 171°; N7-C8-C9-C10 117°,1.31

**CC(C)c1ccccc1[C@@H](Cc1ccccc1)N(C)C**

conformer,shape,ΔE (kcal/mol)
1,C1-C2-C4-C5 -58°; C8-C9-C10-C11 106°; C9-C10-C11-C12 -59°; C10-C11-C12-C13 95°; C9-C10-N18-C19 179°,0.00
2,C1-C2-C4-C5 -62°; C8-C9-C10-C11 111°; C9-C10-C11-C12 -143°; C10-C11-C12-C13 -128°; C9-C10-N18-C19 56°,2.06
3,C1-C2-C4-C5 -28°; C8-C9-C10-C11 -49°; C9-C10-C11-C12 -164°; C10-C11-C12-C13 91°; C9-C10-N18-C19 71°,2.09
4,C1-C2-C4-C5 57°; C8-C9-C10-C11 -18°; C9-C10-C11-C12 -60°; C10-C11-C12-C13 -25°; C9-C10-N18-C19 164°,2.12

**O=C/C=C(/Oc1ccccc1)C1CC1**

conformer,shape,ΔE (kcal/mol)
1,O1-C2-C3-C4 -179°; C3-C4-O5-C6 4°; C4-O5-C6-C7 86°; C3-C4-C12-C13 147°,0.00
2,O1-C2-C3-C4 -1°; C3-C4-O5-C6 -2°; C4-O5-C6-C7 -91°; C3-C4-C12-C13 -148°,0.09
3,O1-C2-C3-C4 -180°; C3-C4-O5-C6 1°; C4-O5-C6-C7 91°; C3-C4-C12-C13 55°,2.44
4,O1-C2-C3-C4 -178°; C3-C4-O5-C6 -142°; C4-O5-C6-C7 42°; C3-C4-C12-C13 -63°,3.65

**CN(C)c1ccc(C(=O)O)s1**

conformer,shape,ΔE (kcal/mol)
1,C1-N2-C4-C5 -18°; C6-C7-C8-O9 179°; C7-C8-O10-H20 180°,0.00
2,C1-N2-C4-C5 160°; C6-C7-C8-O9 1°; C7-C8-O10-H20 180°,0.23
3,C1-N2-C4-C5 160°; C6-C7-C8-O9 -178°; C7-C8-O10-H20 0°,5.21
4,C1-N2-C4-C5 -159°; C6-C7-C8-O9 2°; C7-C8-O10-H20 2°,6.34